Heart cut from calcium oxide, Ca17O17, heated, 1.5 ps at each temperature, calculated

{"temperature (K)": "300", "bonds left from before heating": "100%", "pieces": "1", "outcome": "bends but holds"}
{"temperature (K)": "700", "bonds left from before heating": "97%", "pieces": "1", "outcome": "bends but holds"}
{"temperature (K)": "1100", "bonds left from before heating": "97%", "pieces": "1", "outcome": "bends but holds"}
{"temperature (K)": "1600", "bonds left from before heating": "97%", "pieces": "1", "outcome": "bends but holds"}
{"temperature (K)": "2200", "bonds left from before heating": "95%", "pieces": "1", "outcome": "bends but holds"}

* * *

Snowman cut from silver, Ag42

Root-mean-square spreads of the atoms along three axes (Å): as cut 4.4 × 2.0 × 1.9, relaxed 3.0 × 2.2 × 2.1

Energy released: 6.4 eV, error not measured